Computed reaction thermochemistry (gas phase, 298.15 K, ±2 kJ/mol)

reaction	heat of reaction (kJ/mol)	Gibbs energy of reaction (kJ/mol)	log10 K
[N-]=[N+]=NC=CC1CC1 + bromine, BrBr -> [N-]=[N+]=NC(Br)C(Br)C1CC1	-102.0	-51.0	8.9
[N-]=[N+]=NC=CC1CC1 + hydrogen, [H][H] -> CCCC=CN=[N+]=[N-]	-147.3	-114.4	20.0
[N-]=[N+]=NC=CC1CC1 + hydrogen bromide, Br -> [N-]=[N+]=NCC(Br)C1CC1	-60.2	-13.5	2.4
[N-]=[N+]=NC=CC1CC1 + water, O -> [N-]=[N+]=NCC(O)C1CC1	-31.7	16.0	-2.8
[N-]=[N+]=NC=CC1CC1 + hydrogen, [H][H] -> [N-]=[N+]=NCCC1CC1	-105.9	-67.8	11.9
[N-]=[N+]=NC=CC1CC1 + methane, C -> C=CN=[N+]=[N-] + methylcyclopropane, CC1CC1	25.7	18.5	-3.2
[N-]=[N+]=NC=CC1CC1 + chlorine, ClCl -> [N-]=[N+]=NC=CC1CC1Cl + hydrogen chloride, Cl	-110.8	-107.7	18.9
[N-]=[N+]=NC=CC1CC1 + chlorine, ClCl -> [N-]=[N+]=NC=CC1(Cl)CC1 + hydrogen chloride, Cl	-114.5	-111.3	19.5
O=C1OC(F)CC1S + chlorine, ClCl -> O=C1OC(F)CC1(S)Cl + hydrogen chloride, Cl	-102.7	-99.0	17.3
O=C1OC(F)CC1S + chlorine, ClCl -> O=C1OC(F)(Cl)CC1S + hydrogen chloride, Cl	-116.8	-114.1	20.0
NCC[SiH2]O + methane, C -> ethylamine, CCN + C[SiH2]O	15.9	3.3	-0.6
NCC[SiH2]O + methane, C -> CC[SiH2]O + methylamine, CN	36.5	23.2	-4.1
NCC[SiH2]O + chlorine, ClCl -> NC(Cl)C[SiH2]O + hydrogen chloride, Cl	-139.0	-140.1	24.5
NCC[SiH2]O + chlorine, ClCl -> NCC(Cl)[SiH2]O + hydrogen chloride, Cl	-120.6	-118.0	20.7
CS(=O)(=O)CCCCl + chlorine, ClCl -> O=S(=O)(CCl)CCCCl + hydrogen chloride, Cl	-95.0	-92.2	16.1
CS(=O)(=O)CCCCl + methane, C -> CCCCl + dimethyl sulfone, CS(C)(=O)=O	12.6	4.4	-0.8
CS(=O)(=O)CCCCl + chlorine, ClCl -> CS(=O)(=O)C(Cl)CCCl + hydrogen chloride, Cl	-111.5	-108.9	19.1
CS(=O)(=O)CCCCl + water, O -> CS(=O)(=O)CCCO + hydrogen chloride, Cl	17.7	22.3	-3.9
CS(=O)(=O)CCCCl + methane, C -> CCCS(C)(=O)=O + chloromethane, CCl	19.0	11.2	-2.0
CS(=O)(=O)CCCCl -> C=CCS(C)(=O)=O + hydrogen chloride, Cl	60.9	15.3	-2.7